Computed heats of reaction (gas phase, 298.15 K, machine-learned potential, ±0.8 kcal/mol)

reaction: type; ΔH (kcal/mol); ΔG (kcal/mol)
CN(CC(N)=O)C(=O)CF + chlorine, ClCl = CN(C(=O)CF)C(Cl)C(N)=O + hydrogen chloride, Cl: chlorination of a saturated carbon; -26.0; -25.6
CSc1ccc(-c2ccc(N)cc2)cc1 + chlorine, ClCl = CSc1ccc(-c2ccc(N)cc2)cc1Cl + hydrogen chloride, Cl: chlorination of the aromatic ring; -28.3; -27.7